Distorted molecules: calculated positions (Å) and forces (eV/Å, ±0.009); atoms in the order of the SMILES, hydrogens last

CC(=O)/C=N/CCc1ccccc1

Energy above the relaxed shape: 6.717 eV

| atom | x (Å) | y (Å) | z (Å) | Fx (eV/Å) | Fy (eV/Å) | Fz (eV/Å) |
| --- | --- | --- | --- | --- | --- | --- |
| C1 | -0.262 | -3.346 | 1.459 | -1.459 | 2.173 | -0.958 |
| C2 | -0.789 | -1.905 | 2.009 | 3.209 | -3.826 | -2.539 |
| O3 | -1.809 | -1.798 | 2.551 | -4.770 | 0.057 | 2.560 |
| C4 | -0.030 | -0.764 | 1.767 | 7.829 | 1.221 | -2.687 |
| N5 | 1.303 | -0.958 | 1.200 | -8.530 | -2.430 | 3.464 |
| C6 | 1.886 | 0.209 | 1.001 | 4.978 | 2.639 | -2.904 |
| C7 | 1.952 | 0.476 | -0.545 | -0.562 | 5.990 | -0.770 |
| C8 | 0.516 | 1.044 | -1.180 | 9.138 | -3.028 | 3.821 |
| C9 | -0.255 | 0.120 | -1.540 | -7.220 | -4.889 | -3.667 |
| C10 | -1.685 | 0.548 | -1.864 | 7.594 | -19.986 | -4.111 |
| C11 | -2.028 | 1.658 | -1.743 | -9.214 | 16.031 | 0.991 |
| C12 | -1.251 | 2.702 | -1.186 | 1.949 | -1.734 | 0.442 |
| C13 | 0.096 | 2.219 | -0.881 | -4.782 | 10.952 | 1.181 |
| H14 | -1.101 | -3.988 | 1.819 | 1.015 | 0.060 | -0.649 |
| H15 | 0.719 | -3.581 | 1.873 | -0.240 | -0.085 | -0.157 |
| H16 | -0.197 | -3.228 | 0.281 | -0.154 | -0.565 | 2.487 |
| H17 | -0.294 | 0.253 | 2.089 | -0.245 | -0.538 | -0.174 |
| H18 | 1.502 | 1.122 | 1.420 | -0.250 | 0.305 | 0.676 |
| H19 | 3.013 | 0.067 | 1.192 | -1.434 | 0.546 | 0.304 |
| H20 | 2.292 | -0.288 | -1.185 | 0.575 | -1.097 | -0.290 |
| H21 | 2.672 | 1.474 | -0.637 | -1.380 | -2.677 | 0.076 |
| H22 | 0.052 | -0.934 | -1.755 | -0.356 | 1.108 | 0.386 |
| H23 | -2.133 | -0.404 | -2.551 | 0.217 | 2.994 | 2.266 |
| H24 | -3.151 | 1.909 | -2.042 | 2.314 | -0.206 | 0.488 |
| H25 | -1.674 | 3.726 | -0.994 | 0.902 | -1.306 | -0.178 |
| H26 | 0.584 | 3.155 | -0.500 | 0.877 | -1.707 | -0.058 |

COC/C=C\C=C\S

Energy above the relaxed shape: 1.364 eV

| atom | x (Å) | y (Å) | z (Å) | Fx (eV/Å) | Fy (eV/Å) | Fz (eV/Å) |
| --- | --- | --- | --- | --- | --- | --- |
| C1 | -2.517 | -0.252 | -0.298 | -0.544 | -1.570 | -4.548 |
| O2 | -2.231 | 1.008 | -0.981 | -3.697 | -3.556 | 1.002 |
| C3 | -1.016 | 1.377 | -0.640 | 3.781 | 1.867 | -2.025 |
| C4 | 0.110 | 0.557 | -1.315 | -4.264 | 3.578 | -4.005 |
| C5 | 1.051 | -0.148 | -0.817 | 2.973 | -1.430 | 1.336 |
| C6 | 1.339 | -0.268 | 0.596 | 2.394 | -2.170 | -3.002 |
| C7 | 2.393 | -0.999 | 0.978 | 0.140 | 0.102 | 0.233 |
| S8 | 2.889 | -1.253 | 2.610 | -1.355 | 0.908 | 1.584 |
| H9 | -2.447 | -0.316 | 0.721 | 0.433 | 0.978 | 2.781 |
| H10 | -1.854 | -1.110 | -0.678 | -0.670 | 1.375 | 0.227 |
| H11 | -3.541 | -0.541 | -0.571 | 0.285 | 0.260 | 0.013 |
| H12 | -0.807 | 1.349 | 0.355 | 0.093 | -0.105 | 3.377 |
| H13 | -1.045 | 2.448 | -0.899 | 1.109 | -0.210 | -0.248 |
| H14 | 0.000 | 0.681 | -2.445 | 0.396 | -0.526 | 1.469 |
| H15 | 1.785 | -0.579 | -1.494 | -0.153 | -0.208 | 0.113 |
| H16 | 0.739 | 0.188 | 1.246 | -2.214 | 1.658 | 2.684 |
| H17 | 3.083 | -1.477 | 0.284 | -0.349 | 0.135 | -0.067 |
| H18 | 1.802 | -0.529 | 3.235 | 1.641 | -1.084 | -0.924 |

C#CCC[C@H](Cl)SC

Energy above the relaxed shape: 3.392 eV

| atom | x (Å) | y (Å) | z (Å) | Fx (eV/Å) | Fy (eV/Å) | Fz (eV/Å) |
| --- | --- | --- | --- | --- | --- | --- |
| C1 | 2.774 | -1.482 | 0.841 | -1.848 | 0.271 | 0.614 |
| C2 | 1.549 | -1.730 | 0.922 | 1.649 | 0.544 | -1.577 |
| C3 | 0.039 | -2.021 | 0.728 | 2.722 | -2.409 | -0.633 |
| C4 | -0.751 | -1.153 | -0.302 | 12.320 | -1.894 | -1.559 |
| C5 | -0.466 | 0.192 | -0.084 | -2.427 | 5.427 | -1.271 |
| Cl6 | -1.397 | 0.810 | 1.309 | 0.271 | -0.014 | 0.974 |
| S7 | -1.320 | 1.062 | -1.570 | 1.457 | 0.462 | 1.108 |
| C8 | -0.734 | 2.701 | -1.079 | -10.742 | 1.575 | -0.751 |
| H9 | 3.814 | -1.072 | 0.939 | -1.763 | -0.910 | -0.173 |
| H10 | -0.027 | -3.207 | 0.587 | -0.198 | 2.703 | 0.103 |
| H11 | -0.311 | -1.772 | 1.673 | -1.248 | 0.035 | 1.879 |
| H12 | -0.142 | -1.328 | -1.330 | -1.396 | -0.006 | 1.862 |
| H13 | -1.547 | -1.614 | -0.411 | -8.314 | -2.774 | -0.850 |
| H14 | 0.536 | 0.678 | -0.091 | -0.540 | -1.380 | 0.310 |
| H15 | 0.183 | 2.881 | -1.037 | 7.945 | 1.001 | -0.306 |
| H16 | -1.175 | 3.076 | -0.092 | 0.397 | -1.038 | -1.081 |
| H17 | -1.315 | 3.447 | -1.826 | 1.716 | -1.594 | 1.353 |

CN(C)[C@H](C=O)/C=C\S

Energy above the relaxed shape: 1.460 eV

| atom | x (Å) | y (Å) | z (Å) | Fx (eV/Å) | Fy (eV/Å) | Fz (eV/Å) |
| --- | --- | --- | --- | --- | --- | --- |
| C1 | 1.715 | 1.126 | 0.885 | 2.775 | 1.260 | 0.462 |
| N2 | 1.309 | -0.178 | 0.659 | -8.810 | 0.288 | -0.674 |
| C3 | 1.826 | -0.848 | -0.428 | 2.949 | -0.772 | -1.027 |
| C4 | -0.298 | 0.148 | 0.061 | 0.916 | -0.693 | 1.163 |
| C5 | -1.108 | 0.867 | 1.120 | 0.452 | -0.271 | 0.092 |
| O6 | -1.893 | 1.753 | 0.873 | 0.027 | 0.039 | -0.073 |
| C7 | -1.044 | -1.125 | -0.225 | 0.432 | 0.097 | 0.219 |
| C8 | -2.105 | -1.226 | -1.033 | -0.019 | -0.006 | -0.068 |
| S9 | -2.899 | 0.046 | -1.936 | 0.009 | -0.021 | 0.001 |
| H10 | 1.166 | 1.666 | 1.655 | -0.147 | -0.341 | 0.005 |
| H11 | 1.815 | 1.783 | 0.008 | -0.133 | -0.154 | -0.108 |
| H12 | 2.710 | 0.907 | 1.268 | 0.657 | 1.099 | 0.269 |
| H13 | 1.953 | -0.273 | -1.357 | -0.141 | 0.147 | 0.067 |
| H14 | 2.812 | -1.056 | -0.016 | 0.758 | -0.624 | -0.872 |
| H15 | 1.349 | -1.793 | -0.675 | -0.188 | 0.100 | 0.313 |
| H16 | -0.288 | 0.786 | -0.840 | 0.563 | -0.149 | 0.225 |
| H17 | -0.973 | 0.484 | 2.147 | -0.058 | 0.023 | -0.016 |
| H18 | -0.709 | -2.007 | 0.306 | -0.041 | -0.039 | -0.001 |
| H19 | -2.565 | -2.192 | -1.190 | -0.008 | -0.006 | 0.003 |
| H20 | -2.505 | 1.077 | -1.178 | 0.005 | 0.022 | 0.022 |